Computed conformers (isolated molecules, atoms numbered as in the SMILES, hydrogens last, machine-learned potential, ±0.1 kcal/mol)

O=C[C@@H]1C[C@H](B(O)OCO)C1

| conformer | shape | relative energy (kcal/mol) |
| --- | --- | --- |
| 1 | O1-C2-C3-C4 88°; C4-C5-B6-O7 -73°; C5-B6-O7-H17 3°; C5-B6-O8-C9 -172°; B6-O8-C9-O10 95°; hydrogen bond O7-H···O1 1.89 Å | 0.00 |
| 2 | O1-C2-C3-C4 6°; C4-C5-B6-O7 -22°; C5-B6-O7-H17 -5°; C5-B6-O8-C9 -3°; B6-O8-C9-O10 -78°; hydrogen bond O7-H···O1 1.95 Å | 1.94 |
| 3 | O1-C2-C3-C4 12°; C4-C5-B6-O7 -41°; C5-B6-O7-H17 3°; C5-B6-O8-C9 -177°; B6-O8-C9-O10 92° | 3.42 |
| 4 | O1-C2-C3-C4 -130°; C4-C5-B6-O7 9°; C5-B6-O7-H17 180°; C5-B6-O8-C9 6°; B6-O8-C9-O10 92° | 3.49 |
| 5 | O1-C2-C3-C4 107°; C4-C5-B6-O7 60°; C5-B6-O7-H17 1°; C5-B6-O8-C9 -176°; B6-O8-C9-O10 94° | 3.83 |

O=C[C@H]1C[C@H](C(=O)O)C[C@@H]2CCCC[C@H]21

| conformer | shape | relative energy (kcal/mol) |
| --- | --- | --- |
| 1 | O1-C2-C3-C4 -8°; C4-C5-C6-O7 -14°; C5-C6-O8-H21 179°; C2 on C3 axial; C6 on C5 equatorial; C11 on C10 equatorial; C14 on C15 equatorial; C9 on C10 equatorial; C3 on C15 equatorial | 0.00 |
| 2 | O1-C2-C3-C4 -113°; C4-C5-C6-O7 -110°; C5-C6-O8-H21 -179°; C2 on C3 axial; C6 on C5 equatorial; C11 on C10 equatorial; C14 on C15 equatorial; C9 on C10 equatorial; C3 on C15 equatorial | 0.44 |
| 3 | O1-C2-C3-C4 110°; C4-C5-C6-O7 -18°; C5-C6-O8-H21 178°; C2 on C3 axial; C6 on C5 equatorial; C11 on C10 equatorial; C14 on C15 equatorial; C9 on C10 equatorial; C3 on C15 equatorial | 1.37 |
| 4 | O1-C2-C3-C4 114°; C4-C5-C6-O7 -105°; C5-C6-O8-H21 -178°; C2 on C3 axial; C6 on C5 equatorial; C11 on C10 equatorial; C14 on C15 equatorial; C9 on C10 equatorial; C3 on C15 equatorial | 1.55 |
| 5 | O1-C2-C3-C4 2°; C4-C5-C6-O7 -102°; C5-C6-O8-H21 3°; C2 on C3 axial; C6 on C5 equatorial; C11 on C10 equatorial; C14 on C15 equatorial; C9 on C10 equatorial; C3 on C15 equatorial | 3.64 |

O=C[C@H]1C[C@@H](C(=O)O)C[C@H]2CCCC[C@H]21

| conformer | shape | relative energy (kcal/mol) |
| --- | --- | --- |
| 1 | O1-C2-C3-C4 0°; C4-C5-C6-O7 104°; C5-C6-O8-H21 177°; C2 on C3 equatorial; C6 on C5 equatorial; C11 on C10 equatorial; C14 on C15 axial; C9 on C10 axial; C3 on C15 equatorial | 0.00 |
| 2 | O1-C2-C3-C4 1°; C4-C5-C6-O7 -118°; C5-C6-O8-H21 -180°; C2 on C3 equatorial; C6 on C5 equatorial; C11 on C10 equatorial; C14 on C15 axial; C9 on C10 axial; C3 on C15 equatorial | 0.63 |
| 3 | O1-C2-C3-C4 152°; C4-C5-C6-O7 18°; C5-C6-O8-H21 -178°; C2 on C3 equatorial; C6 on C5 equatorial; C11 on C10 equatorial; C14 on C15 axial; C9 on C10 axial; C3 on C15 equatorial | 1.26 |
| 4 | O1-C2-C3-C4 -1°; C4-C5-C6-O7 -179°; C5-C6-O8-H21 -1°; C2 on C3 equatorial; C6 on C5 equatorial; C11 on C10 equatorial; C14 on C15 axial; C9 on C10 axial; C3 on C15 equatorial | 5.47 |
| 5 | O1-C2-C3-C4 2°; C4-C5-C6-O7 25°; C5-C6-O8-H21 -177° | 6.09 |

O=C[C@H]1C[C@H](C(F)(F)F)C[C@@H]1S(=O)(=O)c1nccnn1

| conformer | shape | relative energy (kcal/mol) |
| --- | --- | --- |
| 1 | O1-C2-C3-C4 -98°; C4-C5-C6-F7 -178°; C10-C11-S12-O13 58°; C11-S12-C15-N16 -170° | 0.00 |
| 2 | O1-C2-C3-C4 -111°; C4-C5-C6-F7 -178°; C10-C11-S12-O13 177°; C11-S12-C15-N16 -170° | 0.08 |
| 3 | O1-C2-C3-C4 3°; C4-C5-C6-F7 62°; C10-C11-S12-O13 62°; C11-S12-C15-N16 174° | 0.25 |
| 4 | O1-C2-C3-C4 -131°; C4-C5-C6-F7 61°; C10-C11-S12-O13 62°; C11-S12-C15-N16 -91° | 0.76 |
| 5 | O1-C2-C3-C4 -108°; C4-C5-C6-F7 -58°; C10-C11-S12-O13 -81°; C11-S12-C15-N16 24° | 1.64 |

O=C[C@H]1C[C@@H](C(F)(F)F)C[C@@H]1S(=O)(=O)c1nccnn1

| conformer | shape | relative energy (kcal/mol) |
| --- | --- | --- |
| 1 | O1-C2-C3-C4 -133°; C4-C5-C6-F7 -62°; C10-C11-S12-O13 65°; C11-S12-C15-N16 -89° | 0.00 |
| 2 | O1-C2-C3-C4 3°; C4-C5-C6-F7 -61°; C10-C11-S12-O13 -177°; C11-S12-C15-N16 -172° | 0.12 |
| 3 | O1-C2-C3-C4 -146°; C4-C5-C6-F7 175°; C10-C11-S12-O13 -71°; C11-S12-C15-N16 -88° | 0.21 |
| 4 | O1-C2-C3-C4 -102°; C4-C5-C6-F7 179°; C10-C11-S12-O13 -69°; C11-S12-C15-N16 -176° | 0.44 |
| 5 | O1-C2-C3-C4 124°; C4-C5-C6-F7 178°; C10-C11-S12-O13 -63°; C11-S12-C15-N16 128° | 0.69 |

O=C[C@H]1C[C@H](C(F)(F)F)SCSC[C@H]1CO

| conformer | shape | relative energy (kcal/mol) |
| --- | --- | --- |
| 1 | O1-C2-C3-C4 -132°; C4-C5-C6-F7 174°; C13-C14-C15-O16 -177°; C14-C15-O16-H29 45°; hydrogen bond O16-H···O1 2.21 Å | 0.00 |
| 2 | O1-C2-C3-C4 19°; C4-C5-C6-F7 -63°; C13-C14-C15-O16 69°; C14-C15-O16-H29 179° | 1.57 |
| 3 | O1-C2-C3-C4 19°; C4-C5-C6-F7 -63°; C13-C14-C15-O16 -168°; C14-C15-O16-H29 -179° | 2.63 |
| 4 | O1-C2-C3-C4 -146°; C4-C5-C6-F7 174°; C13-C14-C15-O16 163°; C14-C15-O16-H29 55°; hydrogen bond O16-H···O1 2.19 Å | 3.19 |
| 5 | O1-C2-C3-C4 20°; C4-C5-C6-F7 -63°; C13-C14-C15-O16 -52°; C14-C15-O16-H29 -70° | 3.29 |